Proton affinities (calculated, gas phase, 298.15 K, from a machine-learned potential, ±2 kJ/mol)

O=Cc1nc(F)c[nH]1:

ion formed: atom, proton affinity (kJ/mol)
O=Cc1[nH]cc(F)[nH+]1: N, 858
[OH+]=Cc1nc(F)c[nH]1: O, 820

COC(=O)c1cc(C2CC2)ccc1C1CC1:

COC(=[OH+])c1cc(C2CC2)ccc1C1CC1: O, 895

O=CC=CC=Cc1ccccc1:

[OH+]=CC=CC=Cc1ccccc1: O, 892